# Electron affinities of radicals, calculated (isolated molecules, 298.15 K, machine-learned potential, ±0.02 eV)

radical: anion, electron affinity (eV)
- [O]OC(=O)c1ccccn1: O=C(O[O-])c1ccccn1, 2.480